**Calculated enthalpies of homolysis (gas phase, 298.15 K, machine-learned potential, ±0.5 kcal/mol)**

Oc1cc(F)n[nH]1:

bond  radicals formed         enthalpy of homolysis (kcal/mol)
C-O   [OH] + Fc1c[c][nH]n1    116.3
C-F   Oc1c[c]n[nH]1 + [F]     129.4
O-H   [O]c1cc(F)n[nH]1 + [H]  77.3
C-H   Oc1[c]c(F)n[nH]1 + [H]  122.6
N-H   OC1=CC(F)=N[N]1 + [H]   94.1

Cc1coc(CCO)n1:

bond  radicals formed           enthalpy of homolysis (kcal/mol)
C-C   [CH3] + OCCc1n[c]co1      112.1
C-C   Cc1co[c]n1 + [CH2]CO      115.5
C-C   [CH2]c1nc(C)co1 + [CH2]O  77.6
C-O   [CH2]Cc1nc(C)co1 + [OH]   98.1
C-H   [CH2]c1coc(CCO)n1 + [H]   91.0
C-H   Cc1[c]oc(CCO)n1 + [H]     121.6
C-H   Cc1coc([CH]CO)n1 + [H]    89.5
C-H   Cc1coc(C[CH]O)n1 + [H]    94.9
O-H   Cc1coc(CC[O])n1 + [H]     108.0